Computed heats of reaction (isolated molecules, 298.15 K, machine-learned potential, ±0.03 eV):

reaction	type	ΔH (eV)
CC(=O)c1onnc1[N+](=O)[O-] + O -> CC(=O)c1cnno1 + O[N+](=O)[O-]	reverse of the nitration of the aromatic ring with nitric acid	0.655
CC(C)C(Cl)CO -> OCC(Cl)C1CC1 + [H][H]	reverse of the opening of the three-membered ring with hydrogen	1.591
O=CCNC(=O)NCO + [H][H] -> O=C(NCO)NCCO	reverse of the loss of hydrogen from the alcohol	-0.773
SC1C=CC2C=CC1CC2 -> SC1C=CC=CC=C1 + C=C	reverse of the Diels-Alder reaction with ethylene	1.330